Conformers, computed (gas phase, atoms numbered as in the SMILES, hydrogens last, ±0.004 eV)

COP(=O)(OC)Oc1ccccn1 (2-dimethoxyphosphoryloxypyridine):

conformer	shape	energy above the lowest (eV)
1	C1-O2-P3-O4 -16°; O2-P3-O5-C6 179°; O2-P3-O7-C8 -78°; P3-O7-C8-C9 -157°	0.000
2	C1-O2-P3-O4 -49°; O2-P3-O5-C6 141°; O2-P3-O7-C8 -180°; P3-O7-C8-C9 159°	0.001
3	C1-O2-P3-O4 20°; O2-P3-O5-C6 -74°; O2-P3-O7-C8 77°; P3-O7-C8-C9 157°	0.008
4	C1-O2-P3-O4 -47°; O2-P3-O5-C6 -56°; O2-P3-O7-C8 179°; P3-O7-C8-C9 63°	0.025
5	C1-O2-P3-O4 47°; O2-P3-O5-C6 -76°; O2-P3-O7-C8 -43°; P3-O7-C8-C9 -95°	0.054

COP(=O)(OC)c1ncccc1C(C)C:

conformer	shape	energy above the lowest (eV)
1	C1-O2-P3-O4 -49°; O2-P3-O5-C6 -170°; O2-P3-C7-N8 -113°; C11-C12-C13-C14 47°	0.000
2	C1-O2-P3-O4 47°; O2-P3-O5-C6 50°; O2-P3-C7-N8 4°; C11-C12-C13-C14 -45°	0.021
3	C1-O2-P3-O4 -45°; O2-P3-O5-C6 42°; O2-P3-C7-N8 -108°; C11-C12-C13-C14 50°	0.062
4	C1-O2-P3-O4 45°; O2-P3-O5-C6 -179°; O2-P3-C7-N8 -85°; C11-C12-C13-C14 -80°	0.091
5	C1-O2-P3-O4 -179°; O2-P3-O5-C6 -87°; O2-P3-C7-N8 -104°; C11-C12-C13-C14 -79°	0.118

COP(=O)(OC)c1ncccc1N(C)C:

conformer	shape	energy above the lowest (eV)
1	C1-O2-P3-O4 -36°; O2-P3-O5-C6 -54°; O2-P3-C7-N8 -34°; C11-C12-N13-C14 -122°	0.000
2	C1-O2-P3-O4 43°; O2-P3-O5-C6 -85°; O2-P3-C7-N8 10°; C11-C12-N13-C14 100°	0.006
3	C1-O2-P3-O4 166°; O2-P3-O5-C6 134°; O2-P3-C7-N8 -7°; C11-C12-N13-C14 -96°	0.037
4	C1-O2-P3-O4 -8°; O2-P3-O5-C6 -40°; O2-P3-C7-N8 116°; C11-C12-N13-C14 -35°	0.046
5	C1-O2-P3-O4 -50°; O2-P3-O5-C6 -147°; O2-P3-C7-N8 9°; C11-C12-N13-C14 -34°	0.051

COc1ccc(-c2ccccn2)cc1 (2-(4-methoxyphenyl)pyridine):

conformer	shape	energy above the lowest (eV)
1	C1-O2-C3-C4 -178°; C5-C6-C7-C8 -21°	0.000
2	C1-O2-C3-C4 0°; C5-C6-C7-C8 -24°	0.003

COc1ccc(-c2cccnc2C(C)(C)C)cc1:

conformer	shape	energy above the lowest (eV)
1	C1-O2-C3-C4 179°; C5-C6-C7-C8 -80°; N11-C12-C13-C14 -95°	0.000
2	C1-O2-C3-C4 0°; C5-C6-C7-C8 77°; N11-C12-C13-C14 -21°	0.002
3	C1-O2-C3-C4 180°; C5-C6-C7-C8 -96°; N11-C12-C13-C14 -14°	0.004

COc1ccc(-c2cccnc2C2CCC2)cc1:

conformer	shape	energy above the lowest (eV)
1	C1-O2-C3-C4 0°; C5-C6-C7-C8 -53°; N11-C12-C13-C14 40°	0.000
2	C1-O2-C3-C4 0°; C5-C6-C7-C8 -121°; N11-C12-C13-C14 -18°	0.033
3	C1-O2-C3-C4 -1°; C5-C6-C7-C8 52°; N11-C12-C13-C14 -24°	0.044
4	C1-O2-C3-C4 -179°; C5-C6-C7-C8 68°; N11-C12-C13-C14 -1°	0.090